Computed bond dissociation enthalpies (gas phase, 298.15 K, some bonds left out, ±0.5 kcal/mol):

CC#CC(CSC)OC(C)=O

| bond | radicals formed | bond dissociation enthalpy (kcal/mol) |
| --- | --- | --- |
| C-C | [CH3] + [C]#CC(CSC)OC(C)=O | 126.5 |
| C-C | [C]#CC + CSC[CH]OC(C)=O | 120.4 |
| C-O | CC#CC([O])CSC + C[C]=O | 101.3 |
| C-H | [CH2]C(=O)OC(C#CC)CSC + [H] | 98.9 |
| C-C | CC#CC(CSC)O[C]=O + [CH3] | 95.0 |
| C-H | [CH2]SCC(C#CC)OC(C)=O + [H] | 94.6 |
| C-H | CC#CC([CH]SC)OC(C)=O + [H] | 94.1 |
| C-H | [CH2]C#CC(CSC)OC(C)=O + [H] | 91.5 |
| C-H | CC#C[C](CSC)OC(C)=O + [H] | 87.9 |
| C-O | CC#C[CH]CSC + CC([O])=O | 77.0 |
| C-S | [CH2]C(C#CC)OC(C)=O + C[S] | 75.3 |
| C-S | CC#CC(C[S])OC(C)=O + [CH3] | 74.9 |
| C-C | CC#C[CH]OC(C)=O + [CH2]SC | 71.5 |

CN(C)PCCl

| bond | radicals formed | bond dissociation enthalpy (kcal/mol) |
| --- | --- | --- |
| C-H | CN(C)P[CH]Cl + [H] | 93.3 |
| C-H | [CH2]N(C)PCCl + [H] | 93.0 |
| C-Cl | [CH2]PN(C)C + [Cl] | 79.4 |
| C-N | [CH3] + C[N]PCCl | 76.0 |
| N-P | C[N]C + [PH]CCl | 71.7 |
| C-P | CN(C)[PH] + [CH2]Cl | 64.5 |

CC(=O)CN(C)C(=O)CO

| bond | radicals formed | bond dissociation enthalpy (kcal/mol) |
| --- | --- | --- |
| O-H | CC(=O)CN(C)C(=O)C[O] + [H] | 109.7 |
| C-H | [CH2]C(=O)CN(C)C(=O)CO + [H] | 96.8 |
| C-N | C[N]CC(C)=O + O=[C]CO | 95.0 |
| C-H | [CH2]N(CC(C)=O)C(=O)CO + [H] | 94.2 |
| C-O | [CH2]C(=O)N(C)CC(C)=O + [OH] | 93.3 |
| C-N | CC(=O)C[N]C(=O)CO + [CH3] | 90.8 |
| C-C | CC(=O)CN(C)[C]=O + [CH2]O | 86.1 |
| C-H | CC(=O)[CH]N(C)C(=O)CO + [H] | 85.9 |
| C-N | [CH2]C(C)=O + C[N]C(=O)CO | 85.9 |
| C-C | [CH3] + CN(C[C]=O)C(=O)CO | 85.8 |
| C-H | CC(=O)CN(C)C(=O)[CH]O + [H] | 85.2 |
| C-C | C[C]=O + [CH2]N(C)C(=O)CO | 76.2 |

CS(=O)(=O)CC(=O)Nc1cccc(C(N)=O)c1

| bond | radicals formed | bond dissociation enthalpy (kcal/mol) |
| --- | --- | --- |
| C-H | CS(=O)(=O)CC(=O)Nc1[c]ccc(C(N)=O)c1 + [H] | 113.9 |
| C-N | CS(=O)(=O)CC([NH])=O + NC(=O)c1c[c]ccc1 | 113.9 |
| C-H | CS(=O)(=O)CC(=O)Nc1c[c]cc(C(N)=O)c1 + [H] | 113.2 |
| C-H | CS(=O)(=O)CC(=O)Nc1cc[c]c(C(N)=O)c1 + [H] | 112.1 |
| N-H | CS(=O)(=O)CC(=O)Nc1cccc(C([NH])=O)c1 + [H] | 111.1 |
| C-H | CS(=O)(=O)CC(=O)Nc1[c]c(C(N)=O)ccc1 + [H] | 110.4 |
| C-H | [CH2]S(=O)(=O)CC(=O)Nc1cccc(C(N)=O)c1 + [H] | 105.1 |
| C-C | CS(=O)(=O)CC(=O)Nc1c[c]ccc1 + N[C]=O | 100.9 |
| C-H | CS(=O)(=O)[CH]C(=O)Nc1cccc(C(N)=O)c1 + [H] | 99.2 |
| C-N | CS(=O)(=O)CC(=O)Nc1cccc([C]=O)c1 + [NH2] | 99.0 |
| N-H | CS(=O)(=O)CC(=O)[N]c1cccc(C(N)=O)c1 + [H] | 95.5 |
| C-C | [CH2]S(C)(=O)=O + NC(=O)c1cccc(N[C]=O)c1 | 91.4 |
| C-N | CS(=O)(=O)C[C]=O + [NH]c1cccc(C(N)=O)c1 | 89.3 |
| C-S | [CH3] + NC(=O)c1cccc(NC(=O)C[S](=O)=O)c1 | 74.8 |
| C-S | C[S](=O)=O + [CH2]C(=O)Nc1cccc(C(N)=O)c1 | 68.6 |

CC(=O)NCC(O)CCO

| bond | radicals formed | bond dissociation enthalpy (kcal/mol) |
| --- | --- | --- |
| O-H | CC(=O)NCC([O])CCO + [H] | 109.7 |
| N-H | CC(=O)[N]CC(O)CCO + [H] | 109.5 |
| O-H | CC(=O)NCC(O)CC[O] + [H] | 105.6 |
| C-H | CC(=O)NCC(O)[CH]CO + [H] | 100.9 |
| C-N | CC([NH])=O + [CH2]C(O)CCO | 99.8 |
| C-H | [CH2]C(=O)NCC(O)CCO + [H] | 98.8 |
| C-N | C[C]=O + [NH]CC(O)CCO | 98.4 |
| C-H | CC(=O)N[CH]C(O)CCO + [H] | 97.4 |
| C-O | CC(=O)NC[CH]CCO + [OH] | 97.0 |
| C-O | [CH2]CC(O)CNC(C)=O + [OH] | 96.8 |
| C-H | CC(=O)NCC(O)C[CH]O + [H] | 95.4 |
| C-H | CC(=O)NC[C](O)CCO + [H] | 93.6 |
| C-C | [CH2]C(O)CNC(C)=O + [CH2]O | 90.0 |
| C-C | [CH3] + O=[C]NCC(O)CCO | 89.1 |
| C-C | CC(=O)NC[CH]O + [CH2]CO | 87.0 |
| C-C | [CH2]NC(C)=O + O[CH]CCO | 82.3 |

CC(=O)OC=[N+]=[N-]

| bond | radicals formed | bond dissociation enthalpy (kcal/mol) |
| --- | --- | --- |
| C-H | [CH2]C(=O)OC=[N+]=[N-] + [H] | 97.9 |
| C-C | [CH3] + [N-]=[N+]=CO[C]=O | 96.3 |
| C-H | CC(=O)O[C]=[N+]=[N-] + [H] | 90.6 |
| C-O | CC([O])=O + [CH]=[N+]=[N-] | 75.2 |
| C-O | C[C]=O + [N-]=[N+]=C[O] | 46.0 |

CC(=O)CC=Cc1cccc(C)c1

| bond | radicals formed | bond dissociation enthalpy (kcal/mol) |
| --- | --- | --- |
| C-C | [CH]=CCC(C)=O + Cc1c[c]ccc1 | 116.4 |
| C-H | CC(=O)CC=Cc1cc[c]c(C)c1 + [H] | 112.9 |
| C-H | CC(=O)CC=Cc1c[c]cc(C)c1 + [H] | 112.5 |
| C-H | CC(=O)CC=Cc1[c]ccc(C)c1 + [H] | 112.5 |
| C-H | CC(=O)CC=Cc1[c]c(C)ccc1 + [H] | 112.0 |
| C-H | CC(=O)C[C]=Cc1cccc(C)c1 + [H] | 108.4 |
| C-H | CC(=O)CC=[C]c1cccc(C)c1 + [H] | 103.8 |
| C-C | CC(=O)CC=Cc1c[c]ccc1 + [CH3] | 103.1 |
| C-H | [CH2]C(=O)CC=Cc1cccc(C)c1 + [H] | 96.1 |
| C-C | [CH2]C(C)=O + [CH]=Cc1cccc(C)c1 | 94.9 |
| C-H | [CH2]c1cccc(C=CCC(C)=O)c1 + [H] | 89.6 |
| C-C | [CH3] + Cc1cccc(C=CC[C]=O)c1 | 84.2 |
| C-H | CC(=O)[CH]C=Cc1cccc(C)c1 + [H] | 76.0 |
| C-C | C[C]=O + [CH2]C=Cc1cccc(C)c1 | 64.0 |

CS(=O)(=O)c1ncc(CO)cn1

| bond | radicals formed | bond dissociation enthalpy (kcal/mol) |
| --- | --- | --- |
| C-H | CS(=O)(=O)c1n[c]c(CO)cn1 + [H] | 106.8 |
| O-H | CS(=O)(=O)c1ncc(C[O])cn1 + [H] | 105.8 |
| C-H | [CH2]S(=O)(=O)c1ncc(CO)cn1 + [H] | 105.0 |
| C-C | CS(=O)(=O)c1nc[c]cn1 + [CH2]O | 101.2 |
| C-H | CS(=O)(=O)c1ncc([CH]O)cn1 + [H] | 82.2 |
| C-O | [CH2]c1cnc(S(C)(=O)=O)nc1 + [OH] | 81.1 |
| C-S | [CH3] + O=[S](=O)c1ncc(CO)cn1 | 74.1 |
| C-S | C[S](=O)=O + OCc1cn[c]nc1 | 74.0 |